Proton affinities (calculated, isolated molecules, 298.15 K, machine-learned potential, ±1.9 kJ/mol)

N#Cn1nncc1Cl

ion formed: atom; proton affinity (kJ/mol)
- N#Cn1n[nH+]cc1Cl: N; 811.6
- N#Cn1[nH+]ncc1Cl: N; 765.8

N#Cn1nnnc1Br

- N#Cn1nn[nH+]c1Br: N; 781.6
- N#Cn1n[nH+]nc1Br: N; 770.7
- N#Cn1[nH+]nnc1Br: N; 709.9
- [NH+]#Cn1nnnc1Br: N; 708.9

N#Cn1nnnc1Cl

- N#Cn1nn[nH+]c1Cl: N; 771.6
- N#Cn1n[nH+]nc1Cl: N; 763.8
- [NH+]#Cn1nnnc1Cl: N; 703.4
- N#Cn1[nH+]nnc1Cl: N; 703.0

NC#CN1CC1

- NC#C[NH+]1CC1: N; 907.4
- [NH3+]C#CN1CC1: N; 843.2

NC(=O)C1(N)CCCC1

- NC(=O)C1([NH3+])CCCC1: N; 936.2
- NC(=[OH+])C1(N)CCCC1: O; 924.3

NC(=O)C1(N)OC1Cl

- NC(=O)C1([NH3+])OC1Cl: N; 864.7
- NC(=[OH+])C1(N)OC1Cl: O; 863.8

NC(=O)C1CC1OCF

- NC(=[OH+])C1CC1OCF: O; 904.5